# Calculated bond dissociation enthalpy by substituent (gas phase, 298.15 K, ±2 kJ/mol)

substituent: molecule | product | bond dissociation enthalpy (kJ/mol)
- mercapto: O=C(NCS)c1ccccc1 | [NH]C(=O)c1ccccc1 + [CH2]S | 373.1
- methylthio: CSCNC(=O)c1ccccc1 | [CH2]SC + [NH]C(=O)c1ccccc1 | 367.3
- hydroxymethyl: O=C(NCCO)c1ccccc1 | [NH]C(=O)c1ccccc1 + [CH2]CO | 404.6
- vinyl: C=CCNC(=O)c1ccccc1 | [CH2]C=C + [NH]C(=O)c1ccccc1 | 332.5
- bromo: O=C(NCBr)c1ccccc1 | [NH]C(=O)c1ccccc1 + [CH2]Br | 394.1
- phenyl: O=C(NCc1ccccc1)c1ccccc1 | [NH]C(=O)c1ccccc1 + [CH2]c1ccccc1 | 344.0
- isopropyl: CC(C)CNC(=O)c1ccccc1 | [CH2]C(C)C + [NH]C(=O)c1ccccc1 | 398.6
- cyano: N#CCNC(=O)c1ccccc1 | [CH2]C#N + [NH]C(=O)c1ccccc1 | 349.5
- carbamoyl: NC(=O)CNC(=O)c1ccccc1 | [CH2]C(N)=O + [NH]C(=O)c1ccccc1 | 388.5
- ethynyl: C#CCNC(=O)c1ccccc1 | C#C[CH2] + [NH]C(=O)c1ccccc1 | 339.3
- formyl: O=CCNC(=O)c1ccccc1 | [CH2]C=O + [NH]C(=O)c1ccccc1 | 369.6
- acetyl: CC(=O)CNC(=O)c1ccccc1 | [CH2]C(C)=O + [NH]C(=O)c1ccccc1 | 378.3

- acetamido: CC(=O)NC(N)C(=O)NCO | CC(=O)NC(N)C(=O)[N]CO + [H] | 472.0
- tert-butyl: CC(C)(C)C(N)C(=O)NCO | CC(C)(C)C(N)C(=O)[N]CO + [H] | 465.3
- methoxy: COC(N)C(=O)NCO | COC(N)C(=O)[N]CO + [H] | 466.5
- cyclopropyl: NC(C(=O)NCO)C1CC1 | NC(C(=O)[N]CO)C1CC1 + [H] | 468.2
- 2-hydroxyethyl: NC(CCO)C(=O)NCO | NC(CCO)C(=O)[N]CO + [H] | 466.4
- vinyl: C=CC(N)C(=O)NCO | C=CC(N)C(=O)[N]CO + [H] | 466.6
- chloro: NC(Cl)C(=O)NCO | NC(Cl)C(=O)[N]CO + [H] | 458.8
- methylthio: CSC(N)C(=O)NCO | CSC(N)C(=O)[N]CO + [H] | 463.3
- benzyl: NC(Cc1ccccc1)C(=O)NCO | NC(Cc1ccccc1)C(=O)[N]CO + [H] | 471.8
- hydroxy: NC(O)C(=O)NCO | NC(O)C(=O)[N]CO + [H] | 470.0
- methylsulfonyl: CS(=O)(=O)C(N)C(=O)NCO | CS(=O)(=O)C(N)C(=O)[N]CO + [H] | 469.3
- fluoro: NC(F)C(=O)NCO | NC(F)C(=O)[N]CO + [H] | 461.2

- aminomethyl: NCc1cscc1C(=O)O | NCc1[c]scc1C(=O)O + [H] | 492.4
- methylthio: CSc1cscc1C(=O)O | CSc1[c]scc1C(=O)O + [H] | 497.5
- carbamoyl: NC(=O)c1cscc1C(=O)O | NC(=O)c1[c]scc1C(=O)O + [H] | 489.6
- hydroxymethyl: O=C(O)c1cscc1CO | O=C(O)c1cs[c]c1CO + [H] | 495.8
- ethynyl: C#Cc1cscc1C(=O)O | C#Cc1[c]scc1C(=O)O + [H] | 499.2
- bromo: O=C(O)c1cscc1Br | O=C(O)c1cs[c]c1Br + [H] | 500.6
- nitro: O=C(O)c1cscc1[N+](=O)[O-] | O=C(O)c1cs[c]c1[N+](=O)[O-] + [H] | 501.6
- carboxy: O=C(O)c1cscc1C(=O)O | O=C(O)c1[c]scc1C(=O)O + [H] | 497.9
- formyl: O=Cc1cscc1C(=O)O | O=Cc1[c]scc1C(=O)O + [H] | 494.5
- chloro: O=C(O)c1cscc1Cl | O=C(O)c1cs[c]c1Cl + [H] | 501.9
- H: O=C(O)c1ccsc1 | O=C(O)c1c[c]sc1 + [H] | 494.6
- acetamido: CC(=O)Nc1cscc1C(=O)O | CC(=O)Nc1[c]scc1C(=O)O + [H] | 496.2